**Bond dissociation enthalpies (calculated, gas phase, 298.15 K, machine-learned potential, ±2 kJ/mol)**

CN(C)c1cc(CO)nc(N(C)C)n1

bond  radicals formed                                        bond dissociation enthalpy (kJ/mol)
C-N   [CH3] (methyl radical) + C[N]c1cc(CO)nc(N(C)C)n1       329.1
C-H   CN(C)c1cc([CH]O)nc(N(C)C)n1 + [H] (hydrogen atom)      337.7
C-N   C[N]c1nc(CO)cc(N(C)C)n1 + [CH3] (methyl radical)       346.2
C-O   [CH2]c1cc(N(C)C)nc(N(C)C)n1 + [OH] (hydroxyl radical)  363.1
C-H   [CH2]N(C)c1nc(CO)cc(N(C)C)n1 + [H] (hydrogen atom)     380.7
C-H   [CH2]N(C)c1cc(CO)nc(N(C)C)n1 + [H] (hydrogen atom)     382.0
C-C   CN(C)c1c[c]nc(N(C)C)n1 + [CH2]O                        408.2
C-N   C[N]C + CN(C)c1n[c]cc(CO)n1                            412.8
C-N   CN(C)c1cc(CO)n[c]n1 + C[N]C                            427.1
O-H   CN(C)c1cc(C[O])nc(N(C)C)n1 + [H] (hydrogen atom)       444.2
C-H   CN(C)c1[c]c(CO)nc(N(C)C)n1 + [H] (hydrogen atom)       477.2

CN(C)c1cc(Cc2ccccc2)nc(F)n1

bond  radicals formed                                        bond dissociation enthalpy (kJ/mol)
C-N   [CH3] (methyl radical) + C[N]c1cc(Cc2ccccc2)nc(F)n1    338.6
C-H   CN(C)c1cc([CH]c2ccccc2)nc(F)n1 + [H] (hydrogen atom)   347.6
C-C   CN(C)c1c[c]nc(F)n1 + [CH2]c1ccccc1 (benzyl radical)    377.1
C-H   [CH2]N(C)c1cc(Cc2ccccc2)nc(F)n1 + [H] (hydrogen atom)  383.5
C-C   [CH2]c1cc(N(C)C)nc(F)n1 + [c]1ccccc1 (phenyl radical)  394.8
C-N   C[N]C + Fc1n[c]cc(Cc2ccccc2)n1                         427.6
C-H   CN(C)c1cc(Cc2c[c]ccc2)nc(F)n1 + [H] (hydrogen atom)    471.1
C-H   CN(C)c1cc(Cc2[c]cccc2)nc(F)n1 + [H] (hydrogen atom)    472.1
C-H   CN(C)c1cc(Cc2cc[c]cc2)nc(F)n1 + [H] (hydrogen atom)    472.3
C-H   CN(C)c1[c]c(Cc2ccccc2)nc(F)n1 + [H] (hydrogen atom)    477.8
C-F   CN(C)c1cc(Cc2ccccc2)n[c]n1 + [F] (fluorine atom)       542.6

CN(C)c1cc(O)nc(C=O)n1

bond  radicals formed                                  bond dissociation enthalpy (kJ/mol)
C-N   [CH3] (methyl radical) + C[N]c1cc(O)nc(C=O)n1    335.9
C-C   CN(C)c1cc(O)n[c]n1 + [CH]=O (formyl radical)     383.0
C-H   CN(C)c1cc(O)nc([C]=O)n1 + [H] (hydrogen atom)    383.0
C-H   [CH2]N(C)c1cc(O)nc(C=O)n1 + [H] (hydrogen atom)  383.6
C-N   C[N]C + O=Cc1n[c]cc(O)n1                         425.3
O-H   CN(C)c1cc([O])nc(C=O)n1 + [H] (hydrogen atom)    429.3
C-H   CN(C)c1[c]c(O)nc(C=O)n1 + [H] (hydrogen atom)    480.6
C-O   CN(C)c1c[c]nc(C=O)n1 + [OH] (hydroxyl radical)   487.9

CN(C)c1nc(C(N)=O)cc([N+](=O)[O-])n1

bond  radicals formed                                                bond dissociation enthalpy (kJ/mol)
C-N   CN(C)c1n[c]cc(C(N)=O)n1 + O=[N+][O-]                           268.5
C-N   [CH3] (methyl radical) + C[N]c1nc(C(N)=O)cc([N+](=O)[O-])n1    352.6
C-H   [CH2]N(C)c1nc(C(N)=O)cc([N+](=O)[O-])n1 + [H] (hydrogen atom)  384.7
C-C   CN(C)c1n[c]cc([N+](=O)[O-])n1 + N[C]=O                         406.9
C-N   CN(C)c1nc([C]=O)cc([N+](=O)[O-])n1 + [NH2] (amino radical)     439.0
C-N   C[N]C + NC(=O)c1cc([N+](=O)[O-])n[c]n1                         448.1
N-H   CN(C)c1nc(C([NH])=O)cc([N+](=O)[O-])n1 + [H] (hydrogen atom)   488.4
C-H   CN(C)c1nc(C(N)=O)[c]c([N+](=O)[O-])n1 + [H] (hydrogen atom)    503.6

CN(C)c1nc(C=O)cc(C(N)=O)n1

bond  radicals formed                                       bond dissociation enthalpy (kJ/mol)
C-N   [CH3] (methyl radical) + C[N]c1nc(C=O)cc(C(N)=O)n1    347.0
C-C   CN(C)c1n[c]cc(C(N)=O)n1 + [CH]=O (formyl radical)     380.7
C-H   [CH2]N(C)c1nc(C=O)cc(C(N)=O)n1 + [H] (hydrogen atom)  382.4
C-H   CN(C)c1nc([C]=O)cc(C(N)=O)n1 + [H] (hydrogen atom)    388.7
C-C   CN(C)c1n[c]cc(C=O)n1 + N[C]=O                         404.9
C-N   C[N]C + NC(=O)c1cc(C=O)n[c]n1                         436.6
C-N   CN(C)c1nc([C]=O)cc(C=O)n1 + [NH2] (amino radical)     438.4
N-H   CN(C)c1nc(C=O)cc(C([NH])=O)n1 + [H] (hydrogen atom)   487.3
C-H   CN(C)c1nc(C=O)[c]c(C(N)=O)n1 + [H] (hydrogen atom)    501.3

CN(C)c1nc(C=O)cc(C=O)n1

bond  radicals formed                                    bond dissociation enthalpy (kJ/mol)
C-N   [CH3] (methyl radical) + C[N]c1nc(C=O)cc(C=O)n1    352.5
C-C   CN(C)c1n[c]cc(C=O)n1 + [CH]=O (formyl radical)     380.3
C-H   [CH2]N(C)c1nc(C=O)cc(C=O)n1 + [H] (hydrogen atom)  381.6
C-H   CN(C)c1nc([C]=O)cc(C=O)n1 + [H] (hydrogen atom)    390.4
C-N   C[N]C + O=Cc1cc(C=O)n[c]n1                         440.6
C-H   CN(C)c1nc(C=O)[c]c(C=O)n1 + [H] (hydrogen atom)    499.7

CN(C)c1nc(CO)cc(-c2ccccc2)n1

bond  radicals formed                                            bond dissociation enthalpy (kJ/mol)
C-H   CN(C)c1nc([CH]O)cc(-c2ccccc2)n1 + [H] (hydrogen atom)      334.3
C-N   [CH3] (methyl radical) + C[N]c1nc(CO)cc(-c2ccccc2)n1       347.0
C-O   [CH2]c1cc(-c2ccccc2)nc(N(C)C)n1 + [OH] (hydroxyl radical)  360.4
C-H   [CH2]N(C)c1nc(CO)cc(-c2ccccc2)n1 + [H] (hydrogen atom)     381.8
C-C   CN(C)c1n[c]cc(-c2ccccc2)n1 + [CH2]O                        406.4
C-N   C[N]C + OCc1cc(-c2ccccc2)n[c]n1                            432.5
O-H   CN(C)c1nc(C[O])cc(-c2ccccc2)n1 + [H] (hydrogen atom)       445.6
C-H   CN(C)c1nc(CO)cc(-c2[c]cccc2)n1 + [H] (hydrogen atom)       467.2
C-H   CN(C)c1nc(CO)cc(-c2c[c]ccc2)n1 + [H] (hydrogen atom)       471.0
C-H   CN(C)c1nc(CO)cc(-c2cc[c]cc2)n1 + [H] (hydrogen atom)       472.3
C-C   CN(C)c1n[c]cc(CO)n1 + [c]1ccccc1 (phenyl radical)          477.2
C-H   CN(C)c1nc(CO)[c]c(-c2ccccc2)n1 + [H] (hydrogen atom)       479.1

CN(C)c1nc(Cl)cc(C(=O)O)n1

bond  radicals formed                                      bond dissociation enthalpy (kJ/mol)
C-N   [CH3] (methyl radical) + C[N]c1nc(Cl)cc(C(=O)O)n1    352.4
C-H   [CH2]N(C)c1nc(Cl)cc(C(=O)O)n1 + [H] (hydrogen atom)  384.3
C-Cl  CN(C)c1n[c]cc(C(=O)O)n1 + [Cl] (chlorine atom)       386.2
C-C   CN(C)c1n[c]cc(Cl)n1 + O=[C]O                         417.5
C-N   C[N]C + O=C(O)c1cc(Cl)n[c]n1                         446.6
O-H   CN(C)c1nc(Cl)cc(C([O])=O)n1 + [H] (hydrogen atom)    470.0
C-O   CN(C)c1nc(Cl)cc([C]=O)n1 + [OH] (hydroxyl radical)   470.8
C-H   CN(C)c1nc(Cl)[c]c(C(=O)O)n1 + [H] (hydrogen atom)    500.2